Calculated proton affinities (isolated molecules, 298.15 K, machine-learned potential, ±1.9 kJ/mol):

CCCC=NCSC:

{"ion_formed": "CCCC=[NH+]CSC", "atom": "N", "proton_affinity_kj_per_mol": 943}
{"ion_formed": "CCCC=NC[SH+]C", "atom": "S", "proton_affinity_kj_per_mol": 856}

CCCC=NC[N+](=O)[O-]:

{"ion_formed": "CCCC=[NH+]C[N+](=O)[O-]", "atom": "N", "proton_affinity_kj_per_mol": 884}

CCCN=CCBr:

{"ion_formed": "CCC[NH+]=CCBr", "atom": "N", "proton_affinity_kj_per_mol": 931}

CCCN=CCC#N:

{"ion_formed": "CCC[NH+]=CCC#N", "atom": "N", "proton_affinity_kj_per_mol": 907}
{"ion_formed": "CCCN=CCC#[NH+]", "atom": "N", "proton_affinity_kj_per_mol": 809}

CCCN=CCC(C)=O:

{"ion_formed": "CCC[NH+]=CCC(C)=O", "atom": "N", "proton_affinity_kj_per_mol": 967}

CCCN=CCC=O:

{"ion_formed": "CCC[NH+]=CCC=O", "atom": "N", "proton_affinity_kj_per_mol": 952}